**Calculated isomers (gas phase, 298.15 K)**

**C5H6BNO3 (±1.9 kJ/mol)**

| isomer | ΔH relative to the lowest isomer listed (kJ/mol) |
| --- | --- |
| C#CCC(=O)/N=C/B(O)O | 270.4 |
| O=c1ccn(B(O)O)cc1 | 0.0 |

**C7H7BrO2 (±0.8 kJ/mol)**

| isomer | ΔH relative to the lowest isomer listed (kJ/mol) |
| --- | --- |
| C#CC[C@H]1C(=O)OC[C@H]1Br | 1.8 |
| C#CC[C@H]1C(=O)OC[C@@H]1Br | 0.0 |